**Computed enthalpies of isomers (isolated molecules, 298.15 K)**

**C5H6N2O3 (±0.02 eV)**

| isomer | ΔH relative to the lowest isomer listed (eV) |
| --- | --- |
| O=C(O)c1cc(CO)[nH]n1 | 0.000 |
| COc1cc(C(=O)O)n[nH]1 | 0.342 |
| O=[N+]([O-])c1ccc(CO)[nH]1 | 2.909 |
| NCc1cocc1[N+](=O)[O-] | 3.516 |

**C11H12O (±0.01 eV)**

| isomer | ΔH relative to the lowest isomer listed (eV) |
| --- | --- |
| C[C@H](C=O)/C=C/c1ccccc1 | 0.000 |
| C[C@H](C=O)/C=C\c1ccccc1 | 0.092 |